Calculated electron affinities of radicals (gas phase, 298.15 K, ±0.6 kcal/mol):

radical: anion, electron affinity (kcal/mol)
CC(=O)OCOC(=O)[C](O)Cc1ccccc1: CC(=O)OCOC(=O)[C-](O)Cc1ccccc1, 38.5
[CH2]C(=O)OCOC(=O)C(O)Cc1ccccc1: [CH2-]C(=O)OCOC(=O)C(O)Cc1ccccc1, 54.3
CC(=O)OCOC(=O)C([O])Cc1ccccc1: CC(=O)OCOC(=O)C([O-])Cc1ccccc1, 63.2